Bond strengths of c1scc2c1NCN2, calculated (gas phase, 298.15 K, ±1.9 kJ/mol):

bond: radicals formed, bond dissociation enthalpy (kJ/mol)
N-H: c1scc2c1[N]CN2 + [H], 322.4
C-H: [CH]1Nc2cscc2N1 + [H], 358.2
C-H: [c]1scc2c1NCN2 + [H], 495.6